Reaction enthalpies from bond strengths, computed (gas phase, 298.15 K, bond dissociation enthalpies in kJ/mol, from a machine-learned potential, ±2 kJ/mol):

C#CC1CC(N)CO1 + methane (C) -> C#CC1CC(C)CO1 + ammonia (N): ΔH -23 kJ/mol
  broken: C-N in C#CC1CC(N)CO1 356, C-H in methane (C) 438
  formed: C-C in C#CC1CC(C)CO1 368, N-H in ammonia (N) 449

C#CC1CC(S)CO1 + water (O) -> OC1CC(S)CO1 + acetylene (C#C): ΔH 19 kJ/mol
  broken: C-C in C#CC1CC(S)CO1 492, O-H in water (O) 496
  formed: C-O in OC1CC(S)CO1 412, C-H in acetylene (C#C) 557